Proton affinities, computed (isolated molecules, 298.15 K, ±0.5 kcal/mol):

**COC1CCCC1O**

| ion formed | atom | proton affinity (kcal/mol) |
| --- | --- | --- |
| C[OH+]C1CCCC1O | O | 205.3 |

**CN(C)C(CCO)CCBr**

| ion formed | atom | proton affinity (kcal/mol) |
| --- | --- | --- |
| C[NH+](C)C(CCO)CCBr | N | 237.3 |

**C=CC(=C)SC**

| ion formed | atom | proton affinity (kcal/mol) |
| --- | --- | --- |
| C=CC(=C)[SH+]C | S | 199.4 |

**Cc1cccc(Cc2ccccc2)n1**

| ion formed | atom | proton affinity (kcal/mol) |
| --- | --- | --- |
| Cc1cccc(Cc2ccccc2)[nH+]1 | N | 235.5 |